Computed positions (Å), relaxed positions (Å), forces (meV/Å, ±9) and work on the way back, half of force times distance (meV), distorted molecules. Atoms in the order of the SMILES, hydrogens last

# C=CCC(=O)/C=C(\O)c1cccs1

atom  x (Å)   y (Å)   z (Å)   x0 (Å)  y0 (Å)  z0 (Å)  Fx (meV/Å)  Fy (meV/Å)  Fz (meV/Å)  work (meV)
C1    -1.019  3.754   1.126   -1.019  3.754   1.126   -21         -3          -11         0
C2    -1.253  3.265   -0.090  -1.253  3.265   -0.090  -53         0           14          0
C3    -0.182  2.779   -1.022  -0.182  2.779   -1.022  49          -50         42          0
C4    -0.400  1.311   -1.316  -0.400  1.311   -1.316  -448        42          -645        0
O5    -1.102  0.983   -2.286  -1.102  0.983   -2.286  238         331         312         0
C6    0.183   0.343   -0.428  0.183   0.343   -0.428  1099        2601        1438        0
C7    0.057   -0.948  -0.536  -0.016  -0.994  -0.637  -3661       -3414       -5017       466
O8    -0.745  -1.447  -1.646  -0.745  -1.447  -1.646  1442        854         1988        0
C9    0.538   -2.042  0.204   0.538   -2.042  0.204   929         -374        1348        0
C10   0.401   -3.395  0.010   0.401   -3.395  0.010   -134        28          -197        0
C11   1.065   -4.157  1.002   1.065   -4.157  1.002   -29         78          -25         0
C12   1.690   -3.369  1.929   1.690   -3.369  1.929   65          54          83          0
S13   1.479   -1.706  1.605   1.479   -1.706  1.605   169         -259        250         0
H14   -0.013  3.844   1.511   -0.013  3.844   1.511   26          -1          11          0
H15   -1.827  4.084   1.763   -1.827  4.084   1.763   7           -2          -9          0
H16   -2.272  3.184   -0.454  -2.272  3.184   -0.454  30          -2          7           0
H17   -0.234  3.310   -1.972  -0.234  3.310   -1.972  -7          -17         -3          0
H18   0.799   2.932   -0.573  0.799   2.932   -0.573  9           11          5           0
H19   0.780   0.675   0.407   0.780   0.675   0.407   44          436         42          0
H20   -1.057  -0.634  -2.133  -1.057  -0.634  -2.133  246         -342        368         0
H21   -0.157  -3.804  -0.817  -0.157  -3.804  -0.817  15          29          19          0
H22   1.080   -5.235  1.031   1.080   -5.235  1.031   -9          15          -13         0
H23   2.264   -3.679  2.786   2.264   -3.679  2.786   -7          -16         -6          0

Sum of the work: 466 meV. Energy above the relaxed shape: 500 meV

# C=CC[C@@H](N)C[C@H]1CO1

atom  x (Å)   y (Å)   z (Å)   x0 (Å)  y0 (Å)  z0 (Å)  Fx (meV/Å)  Fy (meV/Å)  Fz (meV/Å)  work (meV)
C1    -2.049  0.867   -2.999  -1.982  0.789   -2.990  6097        -870        3671        255
C2    -0.817  0.903   -2.431  -0.766  0.795   -2.442  -3407       -7223       1689        294
C3    -0.113  -0.298  -1.479  -0.245  -0.278  -1.539  -13436      3042        53          916
C4    -0.030  0.173   -0.105  0.004   0.225   -0.119  4579        2470        -1469       152
N5    -1.239  0.659   0.405   -1.275  0.623   0.469   695         -1911       3615        138
C6    0.781   -0.855  0.679   0.632   -0.877  0.726   -10024      -340        3826        840
C7    0.763   -0.475  2.128   0.848   -0.458  2.149   8759        -1257       -1791       343
C8    2.188   -0.644  2.843   2.066   -0.795  2.880   -2669       -5907       4520        692
O9    1.902   0.509   2.431   1.873   0.523   2.359   -911        5340        -2813       152
H10   -2.651  0.132   -2.765  -2.665  -0.033  -2.819  -2999       -3690       950         300
H11   -2.330  1.537   -3.626  -2.318  1.594   -3.627  -1801       4406        -3737       117
H12   -0.148  1.555   -2.567  -0.105  1.635   -2.631  4641        5556        -1513       370
H13   0.659   -0.703  -1.783  0.694   -0.669  -1.935  7513        -3376       -3473       338
H14   -1.030  -1.125  -1.530  -0.961  -1.101  -1.494  2344        1502        272         104
H15   0.804   1.059   -0.237  0.717   1.059   -0.165  -1541       -1263       528         86
H16   -1.026  1.149   1.263   -1.128  1.189   1.295   -310        -83         173         17
H17   -1.730  1.279   -0.128  -1.784  1.201   -0.189  -1164       1634        -2233       36
H18   0.046   -1.829  0.664   -0.029  -1.748  0.710   1567        1772        -14         13
H19   1.572   -1.148  0.205   1.592   -1.162  0.290   5109        -1133       -2034       -27
H20   0.090   -0.165  2.764   -0.048  -0.278  2.734   -4228       784         2409        211
H21   2.055   -0.827  4.017   2.045   -0.865  3.959   699         270         -2276       57
H22   2.862   -1.350  2.377   2.834   -1.372  2.379   483         276         -356        -10

Sum of the work: 5393 meV. Energy above the relaxed shape: 5326 meV